Bond dissociation enthalpies, computed (isolated molecules, 298.15 K, some bonds left out, ±0.02 eV)

**NC(=O)c1cccc(NCC2CC2)c1**

bond,radicals formed,bond dissociation enthalpy (eV)
C-N,[NH2] + O=[C]c1cccc(NCC2CC2)c1,4.242
C-C,N[C]=O + [c]1cccc(NCC2CC2)c1,4.375
C-N,NC(=O)c1c[c]ccc1 + [NH]CC1CC1,4.415
C-N,[NH]c1cccc(C(N)=O)c1 + [CH2]C1CC1,3.117
C-C,[CH2]Nc1cccc(C(N)=O)c1 + [CH]1CC1,3.925
N-H,[NH]C(=O)c1cccc(NCC2CC2)c1 + [H],4.782
C-H,NC(=O)c1[c]ccc(NCC2CC2)c1 + [H],4.849
C-H,NC(=O)c1c[c]cc(NCC2CC2)c1 + [H],4.878
C-H,NC(=O)c1cc[c]c(NCC2CC2)c1 + [H],4.891
N-H,NC(=O)c1cccc([N]CC2CC2)c1 + [H],3.876
C-H,NC(=O)c1cccc(N[CH]C2CC2)c1 + [H],3.917
C-H,NC(=O)c1cccc(NC[C]2CC2)c1 + [H],4.646
C-H,NC(=O)c1cccc(NCC2[CH]C2)c1 + [H],4.733
C-H,NC(=O)c1[c]c(NCC2CC2)ccc1 + [H],4.834

**CN(C)C(=O)C(=O)[Si](C)(C)C**

bond,radicals formed,bond dissociation enthalpy (eV)
C-N,C[N]C + C[Si](C)(C)C(=O)[C]=O,3.743
C-C,CN(C)[C]=O + C[Si](C)(C)[C]=O,2.940
C-Si,CN(C)C(=O)[C]=O + C[Si](C)C,3.392
C-Si,CN(C)C(=O)C(=O)[Si](C)C + [CH3],3.894
C-H,[CH2]N(C)C(=O)C(=O)[Si](C)(C)C + [H],4.012
C-H,[CH2][Si](C)(C)C(=O)C(=O)N(C)C + [H],4.375

**C[Si](C)(C)c1c[nH]cn1**

bond,radicals formed,bond dissociation enthalpy (eV)
C-Si,[CH3] + C[Si](C)c1c[nH]cn1,3.946
C-Si,C[Si](C)C + [c]1c[nH]cn1,4.726
C-H,[CH2][Si](C)(C)c1c[nH]cn1 + [H],4.357
C-H,C[Si](C)(C)c1[c][nH]cn1 + [H],5.172
N-H,C[Si](C)(C)C1=C[N]C=N1 + [H],4.141
C-H,C[Si](C)(C)c1c[nH][c]n1 + [H],5.039

**CCCNS(=O)(=O)c1cccc(S)c1**

bond,radicals formed,bond dissociation enthalpy (eV)
C-C,[CH3] + [CH2]CNS(=O)(=O)c1cccc(S)c1,3.915
C-C,[CH2]C + [CH2]NS(=O)(=O)c1cccc(S)c1,3.683
C-N,[CH2]CC + [NH]S(=O)(=O)c1cccc(S)c1,4.013
N-S,CCC[NH] + O=[S](=O)c1cccc(S)c1,3.237
C-S,CCCN[S](=O)=O + Sc1c[c]ccc1,3.680
C-S,CCCNS(=O)(=O)c1c[c]ccc1 + [SH],3.813
C-H,[CH2]CCNS(=O)(=O)c1cccc(S)c1 + [H],4.409
C-H,C[CH]CNS(=O)(=O)c1cccc(S)c1 + [H],4.304
C-H,CC[CH]NS(=O)(=O)c1cccc(S)c1 + [H],4.115
N-H,CCC[N]S(=O)(=O)c1cccc(S)c1 + [H],4.446
C-H,CCCNS(=O)(=O)c1[c]ccc(S)c1 + [H],4.983
C-H,CCCNS(=O)(=O)c1c[c]cc(S)c1 + [H],4.906
C-H,CCCNS(=O)(=O)c1cc[c]c(S)c1 + [H],4.931
S-H,CCCNS(=O)(=O)c1cccc([S])c1 + [H],3.538
C-H,CCCNS(=O)(=O)c1[c]c(S)ccc1 + [H],4.959

**NCC1CCCC1C(F)(F)F**

bond,radicals formed,bond dissociation enthalpy (eV)
C-N,[NH2] + [CH2]C1CCCC1C(F)(F)F,3.725
C-C,[CH2]N + FC(F)(F)C1[CH]CCC1,3.466
C-C,NCC1[CH]CCC1 + F[C](F)F,4.302
C-F,NCC1CCCC1[C](F)F + [F],5.548
N-H,[NH]CC1CCCC1C(F)(F)F + [H],4.317
C-H,N[CH]C1CCCC1C(F)(F)F + [H],3.965
C-H,NC[C]1CCCC1C(F)(F)F + [H],4.183
C-H,NCC1[CH]CCC1C(F)(F)F + [H],4.220
C-H,NCC1C[CH]CC1C(F)(F)F + [H],4.212
C-H,NCC1CC[CH]C1C(F)(F)F + [H],4.246
C-H,NCC1CCC[C]1C(F)(F)F + [H],4.223

**CP(C)(=O)CCCCC=O**

bond,radicals formed,bond dissociation enthalpy (eV)
C-P,[CH3] + C[P](=O)CCCCC=O,3.708
C-P,C[P](C)=O + [CH2]CCCC=O,3.715
C-C,[CH2]P(C)(C)=O + [CH2]CCC=O,3.902
C-C,[CH2]CP(C)(C)=O + [CH2]CC=O,3.849
C-C,[CH2]CCP(C)(C)=O + [CH2]C=O,3.618
C-C,[CH2]CCCP(C)(C)=O + [CH]=O,3.662
C-H,[CH2]P(C)(=O)CCCCC=O + [H],4.462
C-H,CP(C)(=O)[CH]CCCC=O + [H],4.132
C-H,CP(C)(=O)C[CH]CCC=O + [H],4.132
C-H,CP(C)(=O)CC[CH]CC=O + [H],4.260
C-H,CP(C)(=O)CCC[CH]C=O + [H],3.917
C-H,CP(C)(=O)CCCC[C]=O + [H],3.869